# Computed electron affinities of radicals (isolated molecules, 298.15 K, from a machine-learned potential, ±0.02 eV)

radical: anion | electron affinity (eV)
CC(C)c1nc(C[NH])co1: CC(C)c1nc(C[NH-])co1 | 0.827
C=CC(Cc1ccccc1)[N]C=COC(C)=O: C=CC(Cc1ccccc1)[N-]C=COC(C)=O | 1.690
[C]#CN1CCC(Cc2ccccc2)C1: [C-]#CN1CCC(Cc2ccccc2)C1 | 2.012
[CH2]C(=O)NCNC(=O)OCF: [CH2-]C(=O)NCNC(=O)OCF | 2.032
[CH2]C(=O)OC=CNC(C=C)Cc1ccccc1: C=CC(Cc1ccccc1)NC=COC([CH2-])=O | 2.214
NCc1ccccc1C[O]: NCc1ccccc1C[O-] | 2.438
[CH2]C(=O)C1(C(=O)OC)CCc2ccnnc2C1: [CH2-]C(=O)C1(C(=O)OC)CCc2ccnnc2C1 | 2.462
N#C[CH]C1=CC([N+](=O)[O-])C1: N#C[CH-]C1=CC([N+](=O)[O-])C1 | 2.564
CC(=O)[N]CNC(=O)OCF: CC(=O)[N-]CNC(=O)OCF | 3.326
CC(=O)NC[N]C(=O)OCF: CC(=O)NC[N-]C(=O)OCF | 3.498